Relaxed molecules: calculated positions (nm); atoms in the order of the SMILES, hydrogens last

34
C15H17NO
C 0.2029 0.4632 -0.2933
C 0.2135 0.3134 -0.2778
O 0.2996 0.2484 -0.3346
N 0.1204 0.2562 -0.1969
C 0.1252 0.1143 -0.1628
C 0.2137 0.0911 -0.0438
C 0.1719 0.0339 0.0690
C 0.0333 -0.0187 0.0901
C 0.0386 -0.1691 0.1251
C -0.0960 -0.2257 0.1612
C -0.1532 -0.1974 0.2852
C -0.2792 -0.2459 0.3184
C -0.3500 -0.3238 0.2274
C -0.2939 -0.3530 0.1037
C -0.1678 -0.3041 0.0710
C -0.0554 0.0068 -0.0278
C -0.0143 0.0644 -0.1409
H 0.2884 0.5092 -0.2439
H 0.2085 0.4875 -0.3990
H 0.1113 0.5040 -0.2513
H 0.0607 0.3154 -0.1418
H 0.1694 0.0662 -0.2503
H 0.3159 0.1257 -0.0537
H 0.2415 0.0213 0.1512
H -0.0104 0.0316 0.1772
H 0.0805 -0.2230 0.0399
H 0.1075 -0.1821 0.2089
H -0.0984 -0.1372 0.3567
H -0.3218 -0.2231 0.4151
H -0.4480 -0.3617 0.2531
H -0.3480 -0.4138 0.0326
H -0.1245 -0.3268 -0.0256
H -0.1582 -0.0262 -0.0195
H -0.0836 0.0788 -0.2229

Bonds of each atom but hydrogen, with their lengths:
C1: C2 0.1510, H18 0.1089, H19 0.1086, H20 0.1087
C2: C1 0.1510, O3 0.1219, N4 0.1360
O3: C2 0.1219
N4: C2 0.1360, C5 0.1460, H21 0.1005
C5: N4 0.1460, C6 0.1501, C17 0.1498, H22 0.1092
C6: C5 0.1501, C7 0.1332, H23 0.1084
C7: C6 0.1332, C8 0.1497, H24 0.1084
C8: C7 0.1497, C9 0.1545, C16 0.1497, H25 0.1097
C9: C8 0.1545, C10 0.1504, H26 0.1092, H27 0.1093
C10: C9 0.1504, C11 0.1395, C15 0.1394
C11: C10 0.1395, C12 0.1390, H28 0.1083
C12: C11 0.1390, C13 0.1391, H29 0.1081
C13: C12 0.1391, C14 0.1389, H30 0.1082
C14: C13 0.1389, C15 0.1391, H31 0.1081
C15: C10 0.1394, C14 0.1391, H32 0.1083
C16: C8 0.1497, C17 0.1334, H33 0.1083
C17: C5 0.1498, C16 0.1334, H34 0.1083

Double bonds: C2=O3, C6=C7, C16=C17
Aromatic bonds: C10:C11, C10:C15, C11:C12, C12:C13, C13:C14, C14:C15

SMILES: CC(=O)N[C@H]1C=C[C@H](Cc2ccccc2)C=C1


28
C11H14O2S
C -0.3990 0.2559 0.0510
O -0.3333 0.2194 -0.0689
C -0.2087 0.1670 -0.0571
C -0.1460 0.1315 -0.1767
C -0.0190 0.0771 -0.1747
C 0.0489 0.0544 -0.0540
C 0.1837 -0.0048 -0.0585
C 0.2353 -0.1005 0.0199
C 0.3738 -0.1551 0.0055
S 0.1407 -0.1787 0.1525
C 0.0485 -0.2889 0.0438
O 0.2363 -0.2632 0.2280
C -0.0142 0.0928 0.0641
C -0.1419 0.1485 0.0637
H -0.4965 0.2930 0.0216
H -0.3444 0.3345 0.1036
H -0.4110 0.1698 0.1170
H -0.1985 0.1481 -0.2697
H 0.0289 0.0505 -0.2680
H 0.2470 0.0300 -0.1396
H 0.4305 -0.1416 0.0974
H 0.3715 -0.2624 -0.0138
H 0.4247 -0.1049 -0.0764
H -0.0116 -0.3527 0.1080
H 0.1192 -0.3483 -0.0137
H -0.0149 -0.2288 -0.0212
H 0.0367 0.0804 0.1585
H -0.1869 0.1772 0.1574

Bonds of each atom but hydrogen, with their lengths:
C1: O2 0.1415, H15 0.1084, H16 0.1092, H17 0.1091
O2: C1 0.1415, C3 0.1357
C3: O2 0.1357, C4 0.1396, C14 0.1393
C4: C3 0.1396, C5 0.1382, H18 0.1081
C5: C4 0.1382, C6 0.1403, H19 0.1082
C6: C5 0.1403, C7 0.1473, C13 0.1393
C7: C6 0.1473, C8 0.1340, H20 0.1086
C8: C7 0.1340, C9 0.1496, S10 0.1807
C9: C8 0.1496, H21 0.1088, H22 0.1090, H23 0.1087
S10: C8 0.1807, C11 0.1802, O12 0.1483
C11: S10 0.1802, H24 0.1086, H25 0.1088, H26 0.1089
O12: S10 0.1483
C13: C6 0.1393, C14 0.1393, H27 0.1080
C14: C3 0.1393, C13 0.1393, H28 0.1078

Double bonds: C7=C8, S10=O12
Aromatic bonds: C3:C4, C3:C14, C4:C5, C5:C6, C6:C13, C13:C14

SMILES: COc1ccc(/C=C(/C)[S@@](C)=O)cc1


22
C8H12N2
C -0.1199 0.3402 0.0077
C -0.0245 0.2725 0.0366
C 0.0898 0.1873 0.0691
C 0.0980 0.0632 -0.0204
C -0.0260 -0.0257 -0.0180
C -0.0167 -0.1344 -0.1247
N 0.0981 -0.2222 -0.1010
C -0.0456 -0.0878 0.1209
C -0.1686 -0.1665 0.1281
N -0.2664 -0.2282 0.1298
H -0.2035 0.4009 -0.0169
H 0.1815 0.2453 0.0585
H 0.0837 0.1585 0.1742
H 0.1853 0.0048 0.0099
H 0.1148 0.0961 -0.1232
H -0.1131 0.0360 -0.0410
H -0.0145 -0.0863 -0.2231
H -0.1070 -0.1953 -0.1209
H 0.1825 -0.1828 -0.1401
H 0.0841 -0.3113 -0.1464
H 0.0384 -0.1536 0.1430
H -0.0507 -0.0111 0.1980

Bonds of each atom but hydrogen, with their lengths:
C1: C2 0.1205, H11 0.1062
C2: C1 0.1205, C3 0.1462
C3: C2 0.1462, C4 0.1532, H12 0.1090, H13 0.1091
C4: C3 0.1532, C5 0.1526, H14 0.1093, H15 0.1092
C5: C4 0.1526, C6 0.1526, C8 0.1534, H16 0.1092
C6: C5 0.1526, N7 0.1465, H17 0.1095, H18 0.1090
N7: C6 0.1465, H19 0.1010, H20 0.1010
C8: C5 0.1534, C9 0.1462, H21 0.1090, H22 0.1089
C9: C8 0.1462, N10 0.1156
N10: C9 0.1156

Triple bonds: C1#C2, C9#N10

SMILES: C#CCC[C@@H](CN)CC#N


27
C11H11F2NO2
N -0.0359 -0.0148 -0.5736
C -0.0446 -0.0085 -0.4582
C -0.0556 -0.0013 -0.3153
C -0.0034 0.1085 -0.2469
C -0.0145 0.1149 -0.1088
C -0.0773 0.0124 -0.0380
C -0.0854 0.0172 0.1124
O -0.2107 -0.0317 0.1604
C 0.0166 -0.0762 0.1782
O 0.0000 -0.0741 0.3186
C 0.1623 -0.0443 0.1498
C 0.2127 0.0807 0.2167
F 0.3465 0.0918 0.1957
F 0.1556 0.1920 0.1609
C -0.1296 -0.0968 -0.1073
C -0.1191 -0.1041 -0.2454
H 0.0450 0.1879 -0.3020
H 0.0264 0.1995 -0.0553
H -0.0689 0.1191 0.1476
H -0.2796 0.0296 0.1339
H -0.0044 -0.1765 0.1392
H -0.0944 -0.0834 0.3351
H 0.2228 -0.1266 0.1879
H 0.1804 -0.0361 0.0426
H 0.1940 0.0842 0.3236
H -0.1798 -0.1752 -0.0526
H -0.1595 -0.1885 -0.2993

Bonds of each atom but hydrogen, with their lengths:
N1: C2 0.1159
C2: N1 0.1159, C3 0.1435
C3: C2 0.1435, C4 0.1395, C16 0.1396
C4: C3 0.1395, C5 0.1387, H17 0.1081
C5: C4 0.1387, C6 0.1395, H18 0.1081
C6: C5 0.1395, C7 0.1507, C15 0.1395
C7: C6 0.1507, O8 0.1428, C9 0.1532, H19 0.1091
O8: C7 0.1428, H20 0.0960
C9: C7 0.1532, O10 0.1414, C11 0.1518, H21 0.1096
O10: C9 0.1414, H22 0.0963
C11: C9 0.1518, C12 0.1505, H23 0.1090, H24 0.1090
C12: C11 0.1505, F13 0.1359, F14 0.1370, H25 0.1086
F13: C12 0.1359
F14: C12 0.1370
C15: C6 0.1395, C16 0.1387, H26 0.1080
C16: C3 0.1396, C15 0.1387, H27 0.1080

Triple bond: N1#C2
Aromatic bonds: C3:C4, C3:C16, C4:C5, C5:C6, C6:C15, C15:C16

SMILES: N#Cc1ccc([C@@H](O)[C@H](O)CC(F)F)cc1


20
C5H10N2O3
C -0.0545 0.2474 0.0410
O -0.0659 0.1193 -0.0218
C 0.0223 0.0226 0.0090
C 0.1219 0.0428 0.1199
N 0.0520 0.0418 0.2483
N 0.0191 -0.0884 -0.0526
C -0.0805 -0.1056 -0.1568
C -0.0663 -0.2423 -0.2217
O -0.1372 -0.2791 -0.3112
O 0.0313 -0.3184 -0.1709
H -0.1421 0.3027 0.0092
H -0.0533 0.2370 0.1491
H 0.0350 0.2990 0.0063
H 0.1715 0.1391 0.1085
H 0.1969 -0.0355 0.1085
H 0.1170 0.0609 0.3234
H 0.0136 -0.0502 0.2653
H -0.0713 -0.0302 -0.2351
H -0.1821 -0.0977 -0.1176
H 0.0726 -0.2647 -0.1008

Bonds of each atom but hydrogen, with their lengths:
C1: O2 0.1431, H11 0.1084, H12 0.1086, H13 0.1090
O2: C1 0.1431, C3 0.1345
C3: O2 0.1345, C4 0.1504, N6 0.1270
C4: C3 0.1504, N5 0.1462, H14 0.1089, H15 0.1090
N5: C4 0.1462, H16 0.1011, H17 0.1011
N6: C3 0.1270, C7 0.1452
C7: N6 0.1452, C8 0.1520, H18 0.1091, H19 0.1092
C8: C7 0.1520, O9 0.1200, O10 0.1338
O9: C8 0.1200
O10: C8 0.1338, H20 0.0975

Double bonds: C3=N6, C8=O9

SMILES: CO/C(CN)=N\CC(=O)O


21
C4H9O7P
C 0.2898 -0.1675 -0.0378
C 0.1831 -0.0714 0.0033
O 0.1804 -0.0112 0.1080
O 0.0886 -0.0596 -0.0918
C -0.0176 0.0296 -0.0632
C -0.0955 0.0490 -0.1911
O -0.2084 0.1304 -0.1723
O -0.0989 -0.0296 0.0365
P -0.1476 0.0657 0.1550
O -0.1818 0.1990 0.1055
O -0.0373 0.0548 0.2643
O -0.2649 -0.0145 0.2209
H 0.2454 -0.2659 -0.0515
H 0.3321 -0.1366 -0.1331
H 0.3664 -0.1713 0.0386
H 0.0235 0.1240 -0.0269
H -0.0275 0.0923 -0.2649
H -0.1278 -0.0488 -0.2269
H -0.2022 0.1773 -0.0877
H 0.0503 0.0379 0.2252
H -0.3503 0.0165 0.1897

Bonds of each atom but hydrogen, with their lengths:
C1: C2 0.1494, H13 0.1088, H14 0.1087, H15 0.1083
C2: C1 0.1494, O3 0.1208, O4 0.1346
O3: C2 0.1208
O4: C2 0.1346, C5 0.1416
C5: O4 0.1416, C6 0.1510, O8 0.1416, H16 0.1092
C6: C5 0.1510, O7 0.1404, H17 0.1093, H18 0.1090
O7: C6 0.1404, H19 0.0969
O8: C5 0.1416, P9 0.1597
P9: O8 0.1597, O10 0.1462, O11 0.1557, O12 0.1566
O10: P9 0.1462
O11: P9 0.1557, H20 0.0974
O12: P9 0.1566, H21 0.0961

Double bonds: C2=O3, P9=O10

SMILES: CC(=O)O[C@@H](CO)OP(=O)(O)O